**Computed conformers (isolated molecules, atoms numbered as in the SMILES, hydrogens last, ±0.4 kJ/mol)**

CC(=O)C[C@H](CC=O)CS(C)(=O)=O:

conformer,shape,energy above the lowest (kJ/mol)
1,C1-C2-C4-C5 -160°; C2-C4-C5-C6 -178°; C4-C5-C6-C7 170°; C5-C6-C7-O8 -2°; C4-C5-C9-S10 54°,0.0
2,C1-C2-C4-C5 -178°; C2-C4-C5-C6 -163°; C4-C5-C6-C7 -60°; C5-C6-C7-O8 0°; C4-C5-C9-S10 -152°,3.8
3,C1-C2-C4-C5 174°; C2-C4-C5-C6 62°; C4-C5-C6-C7 162°; C5-C6-C7-O8 -1°; C4-C5-C9-S10 -81°,3.9
4,C1-C2-C4-C5 161°; C2-C4-C5-C6 72°; C4-C5-C6-C7 68°; C5-C6-C7-O8 3°; C4-C5-C9-S10 -55°,4.1
5,C1-C2-C4-C5 -160°; C2-C4-C5-C6 -141°; C4-C5-C6-C7 -60°; C5-C6-C7-O8 -1°; C4-C5-C9-S10 -60°,5.2

CC(C)(N)c1nc(Cl)no1:

conformer,shape,energy above the lowest (kJ/mol)
1,C1-C2-N4-H17 178°; C1-C2-C5-N6 -120°,0.0
2,C1-C2-N4-H17 -171°; C1-C2-C5-N6 152°,6.9

COC(=O)COC(=O)OCC(F)F:

conformer,shape,energy above the lowest (kJ/mol)
1,C1-O2-C3-O4 0°; O2-C3-C5-O6 176°; C3-C5-O6-C7 -71°; C5-O6-C7-O8 -6°; O6-C7-O9-C10 -178°,0.0
2,C1-O2-C3-O4 2°; O2-C3-C5-O6 9°; C3-C5-O6-C7 70°; C5-O6-C7-O8 4°; O6-C7-O9-C10 -179°,2.4
3,C1-O2-C3-O4 0°; O2-C3-C5-O6 178°; C3-C5-O6-C7 -73°; C5-O6-C7-O8 -6°; O6-C7-O9-C10 180°,2.7
4,C1-O2-C3-O4 3°; O2-C3-C5-O6 11°; C3-C5-O6-C7 70°; C5-O6-C7-O8 3°; O6-C7-O9-C10 -180°,5.1
5,C1-O2-C3-O4 -1°; O2-C3-C5-O6 -176°; C3-C5-O6-C7 72°; C5-O6-C7-O8 6°; O6-C7-O9-C10 179°,7.4

NC(=O)c1c(CO)ccnc1C#C[C@H]1COCC[C@H]2CCN[C@H]21:

conformer,shape,energy above the lowest (kJ/mol)
1,H24-N1-C2-O3 9°; N1-C2-C4-C5 -137°; C4-C5-C6-O7 -81°; C5-C6-O7-H28 68°; hydrogen bond N1-H···N22 2.29 Å; hydrogen bond O7-H···O3 1.91 Å,0.0
2,H24-N1-C2-O3 166°; N1-C2-C4-C5 -133°; C4-C5-C6-O7 -81°; C5-C6-O7-H28 68°; hydrogen bond O7-H···O3 1.92 Å,11.5
3,H24-N1-C2-O3 165°; N1-C2-C4-C5 -135°; C4-C5-C6-O7 -80°; C5-C6-O7-H28 69°; hydrogen bond O7-H···O3 1.93 Å,14.3
4,H24-N1-C2-O3 -172°; N1-C2-C4-C5 132°; C4-C5-C6-O7 -47°; C5-C6-O7-H28 85°; hydrogen bond O7-H···O3 2.05 Å,15.4
5,H24-N1-C2-O3 6°; N1-C2-C4-C5 -128°; C4-C5-C6-O7 -80°; C5-C6-O7-H28 68°; hydrogen bond O7-H···O3 1.94 Å,20.8

NC(=O)c1c(CO)ccnc1C#C[C@H]1COCC[C@H]2CCN[C@@H]21:

conformer,shape,energy above the lowest (kJ/mol)
1,H24-N1-C2-O3 163°; N1-C2-C4-C5 -138°; C4-C5-C6-O7 -81°; C5-C6-O7-H28 69°; hydrogen bond O7-H···O3 1.91 Å,0.0
2,H24-N1-C2-O3 11°; N1-C2-C4-C5 -134°; C4-C5-C6-O7 -80°; C5-C6-O7-H28 69°; hydrogen bond O7-H···O3 1.93 Å,8.0
3,H24-N1-C2-O3 -8°; N1-C2-C4-C5 133°; C4-C5-C6-O7 -171°; C5-C6-O7-H28 -92°; hydrogen bond N1-H···N22 2.21 Å,11.7
4,H24-N1-C2-O3 12°; N1-C2-C4-C5 -134°; C4-C5-C6-O7 167°; C5-C6-O7-H28 173°,14.7
5,H24-N1-C2-O3 8°; N1-C2-C4-C5 -143°; C4-C5-C6-O7 51°; C5-C6-O7-H28 -83°; hydrogen bond O7-H···O3 1.98 Å,15.5

NC(=O)c1c(CO)ccnc1C#C[C@H]1COCC[C@@H]2CCN[C@@H]21:

conformer,shape,energy above the lowest (kJ/mol)
1,H24-N1-C2-O3 164°; N1-C2-C4-C5 -136°; C4-C5-C6-O7 -82°; C5-C6-O7-H28 68°; hydrogen bond O7-H···O3 1.91 Å,0.0
2,H24-N1-C2-O3 166°; N1-C2-C4-C5 -129°; C4-C5-C6-O7 -80°; C5-C6-O7-H28 67°; hydrogen bond O7-H···O3 1.94 Å,6.5
3,H24-N1-C2-O3 167°; N1-C2-C4-C5 -142°; C4-C5-C6-O7 49°; C5-C6-O7-H28 -82°; hydrogen bond O7-H···O3 1.98 Å,17.9
4,H24-N1-C2-O3 11°; N1-C2-C4-C5 -136°; C4-C5-C6-O7 -80°; C5-C6-O7-H28 69°; hydrogen bond O7-H···O3 1.93 Å; hydrogen bond N22-H···O16 2.17 Å,19.3
5,H24-N1-C2-O3 -12°; N1-C2-C4-C5 134°; C4-C5-C6-O7 80°; C5-C6-O7-H28 -69°; hydrogen bond O7-H···O3 1.93 Å,26.6